Calculated bond strengths (isolated molecules, 298.15 K, some bonds left out, ±2 kJ/mol)

COC(=O)CC=CC(=O)CSC:

bond	radicals formed	bond dissociation enthalpy (kJ/mol)
C-S	[CH2]C(=O)C=CCC(=O)OC + C[S]	282
C-C	CO[C]=O + [CH2]C=CC(=O)CSC	314
C-S	COC(=O)CC=CC(=O)C[S] + methyl radical, [CH3]	314
C-C	COC(=O)CC=C[C]=O + [CH2]SC	319
C-H	COC(=O)[CH]C=CC(=O)CSC + hydrogen atom, [H]	336
C-H	COC(=O)CC=CC(=O)[CH]SC + hydrogen atom, [H]	358
C-O	methyl radical, [CH3] + CSCC(=O)C=CCC([O])=O	368
C-H	[CH2]SCC(=O)C=CCC(=O)OC + hydrogen atom, [H]	396
C-C	[CH2]C(=O)OC + [CH]=CC(=O)CSC	406
C-C	[CH]=CCC(=O)OC + CSC[C]=O	407
C-O	methoxy radical, C[O] + CSCC(=O)C=CC[C]=O	420
C-H	COC(=O)C[C]=CC(=O)CSC + hydrogen atom, [H]	451
C-H	COC(=O)CC=[C]C(=O)CSC + hydrogen atom, [H]	465

COC(=O)CC=CC(=O)C[N+](=O)[O-]:

bond	radicals formed	bond dissociation enthalpy (kJ/mol)
C-N	[CH2]C(=O)C=CCC(=O)OC + O=[N+][O-]	214
C-C	CO[C]=O + [CH2]C=CC(=O)C[N+](=O)[O-]	313
C-C	COC(=O)CC=C[C]=O + [CH2][N+](=O)[O-]	334
C-H	COC(=O)[CH]C=CC(=O)C[N+](=O)[O-] + hydrogen atom, [H]	342
C-O	methyl radical, [CH3] + [O]C(=O)CC=CC(=O)C[N+](=O)[O-]	374
C-H	COC(=O)CC=CC(=O)[CH][N+](=O)[O-] + hydrogen atom, [H]	404
C-C	[CH2]C(=O)OC + [CH]=CC(=O)C[N+](=O)[O-]	407
C-C	[CH]=CCC(=O)OC + O=[C]C[N+](=O)[O-]	411
C-H	[CH2]OC(=O)CC=CC(=O)C[N+](=O)[O-] + hydrogen atom, [H]	418
C-O	methoxy radical, C[O] + O=[C]CC=CC(=O)C[N+](=O)[O-]	423
C-H	COC(=O)CC=[C]C(=O)C[N+](=O)[O-] + hydrogen atom, [H]	453
C-H	COC(=O)C[C]=CC(=O)C[N+](=O)[O-] + hydrogen atom, [H]	456

COCC(=O)C=CCC(=O)OC:

bond	radicals formed	bond dissociation enthalpy (kJ/mol)
C-C	[CH2]C=CC(=O)COC + CO[C]=O	311
C-O	methoxy radical, C[O] + [CH2]C(=O)C=CCC(=O)OC	325
C-C	[CH2]OC + COC(=O)CC=C[C]=O	327
C-H	COCC(=O)C=C[CH]C(=O)OC + hydrogen atom, [H]	337
C-O	methyl radical, [CH3] + COC(=O)CC=CC(=O)C[O]	349
C-H	CO[CH]C(=O)C=CCC(=O)OC + hydrogen atom, [H]	349
C-O	COCC(=O)C=CCC([O])=O + methyl radical, [CH3]	370
C-C	COC[C]=O + [CH]=CCC(=O)OC	401
C-H	[CH2]OCC(=O)C=CCC(=O)OC + hydrogen atom, [H]	405
C-C	[CH]=CC(=O)COC + [CH2]C(=O)OC	406
C-H	[CH2]OC(=O)CC=CC(=O)COC + hydrogen atom, [H]	418
C-O	COCC(=O)C=CC[C]=O + methoxy radical, C[O]	420
C-H	COCC(=O)C=[C]CC(=O)OC + hydrogen atom, [H]	451
C-H	COCC(=O)[C]=CCC(=O)OC + hydrogen atom, [H]	453